## Computed proton affinities (isolated molecules, 298.15 K, ±2 kJ/mol)

### C#CC1CCC(=O)C(C)C1

ion formed,atom,proton affinity (kJ/mol)
C#CC1CCC(=[OH+])C(C)C1,O,843

### C#CC1CCC(=O)C(C=C)C1

ion formed,atom,proton affinity (kJ/mol)
C#CC1CCC(=[OH+])C(C=C)C1,O,849

### C#CC1CCC(=O)C(CN)C1

ion formed,atom,proton affinity (kJ/mol)
C#CC1CCC(=O)C(C[NH3+])C1,N,953

### C#CC1CCC(=O)C(CO)C1

ion formed,atom,proton affinity (kJ/mol)
C#CC1CCC(=[OH+])C(CO)C1,O,852

### C#CC1CCC(=O)C(Cl)C1

ion formed,atom,proton affinity (kJ/mol)
C#CC1CCC(=[OH+])C(Cl)C1,O,835

### C#CC1CCC(=O)C(F)C1

ion formed,atom,proton affinity (kJ/mol)
C#CC1CCC(=[OH+])C(F)C1,O,819